Computed electron affinities of radicals (gas phase, 298.15 K, from a machine-learned potential, ±1.8 kJ/mol):

radical: anion; electron affinity (kJ/mol)
CSCC(C)(C)[O]: CSCC(C)(C)[O-]; 218